# Deprotonation enthalpy by substituent (computed, isolated molecules, 298.15 K, ±0.02 eV)

{"substituent": "carbamoyl", "molecule": "NC(=O)C(S)NC(=O)c1ccccc1", "product": "NC(=O)C(S)[N-]C(=O)c1ccccc1", "deprotonation_enthalpy_ev": 14.591}
{"substituent": "fluoro", "molecule": "O=C(NC(F)S)c1ccccc1", "product": "O=C([N-]C(F)S)c1ccccc1", "deprotonation_enthalpy_ev": 14.595}
{"substituent": "methylthio", "molecule": "CSC(S)NC(=O)c1ccccc1", "product": "CSC(S)[N-]C(=O)c1ccccc1", "deprotonation_enthalpy_ev": 14.668}
{"substituent": "methoxy", "molecule": "COC(S)NC(=O)c1ccccc1", "product": "COC(S)[N-]C(=O)c1ccccc1", "deprotonation_enthalpy_ev": 14.701}
{"substituent": "vinyl", "molecule": "C=CC(S)NC(=O)c1ccccc1", "product": "C=CC(S)[N-]C(=O)c1ccccc1", "deprotonation_enthalpy_ev": 14.819}
{"substituent": "amino", "molecule": "NC(S)NC(=O)c1ccccc1", "product": "NC(S)[N-]C(=O)c1ccccc1", "deprotonation_enthalpy_ev": 14.843}
{"substituent": "ethyl", "molecule": "CCC(S)NC(=O)c1ccccc1", "product": "CCC(S)[N-]C(=O)c1ccccc1", "deprotonation_enthalpy_ev": 14.920}
{"substituent": "methyl", "molecule": "CC(S)NC(=O)c1ccccc1", "product": "CC(S)[N-]C(=O)c1ccccc1", "deprotonation_enthalpy_ev": 14.921}